Bond lengths and angles (computed, isolated molecules, atoms numbered as in the SMILES, hydrogens last)

**O=C[C@@H]1OCC[C@H]1Oc1cnns1**

| bond | length (Å) |
| --- | --- |
| O1=C2 | 1.206 |
| C2-C3 | 1.515 |
| C3-O4 | 1.419 |
| O4-C5 | 1.428 |
| C5-C6 | 1.519 |
| C6-C7 | 1.516 |
| C7-O8 | 1.435 |
| O8-C9 | 1.341 |
| C9:C10 | 1.374 |
| C10:N11 | 1.365 |
| N11:N12 | 1.281 |
| N12:S13 | 1.702 |
| C7-C3 | 1.535 |
| S13:C9 | 1.703 |

| angle | value (degrees) |
| --- | --- |
| O1-C2-C3 | 123.0 |
| C2-C3-O4 | 108.1 |
| C2-C3-C7 | 113.0 |
| O4-C3-C7 | 107.5 |
| C3-O4-C5 | 108.7 |
| O4-C5-C6 | 104.2 |
| C5-C6-C7 | 101.7 |
| C6-C7-O8 | 106.9 |
| C6-C7-C3 | 102.6 |
| O8-C7-C3 | 110.9 |
| C7-O8-C9 | 115.3 |
| O8-C9-C10 | 131.0 |
| O8-C9-S13 | 120.6 |
| C10-C9-S13 | 108.5 |

**O=C1[C@@H](OC(F)(F)F)CC[C@@H]1[N+](=O)[O-]**

| bond | length (Å) |
| --- | --- |
| O1=C2 | 1.195 |
| C2-C3 | 1.525 |
| C3-O4 | 1.418 |
| O4-C5 | 1.343 |
| C5-F6 | 1.340 |
| C5-F7 | 1.315 |
| C5-F8 | 1.334 |
| C3-C9 | 1.521 |
| C9-C10 | 1.534 |
| C10-C11 | 1.528 |
| C11-N12 | 1.490 |
| N12=O13 | 1.217 |
| N12-O14 | 1.223 |
| C11-C2 | 1.539 |

| angle | value (degrees) |
| --- | --- |
| O1-C2-C3 | 127.0 |
| O1-C2-C11 | 125.6 |
| C3-C2-C11 | 107.3 |
| C2-C3-O4 | 109.4 |
| C2-C3-C9 | 103.6 |
| O4-C3-C9 | 115.1 |
| C3-O4-C5 | 115.2 |
| O4-C5-F6 | 112.1 |
| O4-C5-F7 | 108.3 |
| O4-C5-F8 | 112.4 |
| F6-C5-F7 | 108.6 |
| F6-C5-F8 | 106.5 |
| F7-C5-F8 | 108.8 |
| C3-C9-C10 | 102.7 |